Computed enthalpies of isomers (isolated molecules, 298.15 K, from a machine-learned potential, ±1.4 kJ/mol)

C11H13NO:

isomer: relative enthalpy (kJ/mol)
O/N=C/c1ccc2c(c1)CCCC2: 0.0
O/N=C\c1ccc2c(c1)CCCC2: 8.8

C4H6O3S:

O=C(O)/C=C(\O)CS: 0.0
O=C(O)/C=C/[C@@H](O)S: 57.0
O=C(O)[C@@H](O)/C=C/S: 65.7
O=C(S)/C=C/C(O)O: 94.1
COC(=O)C(=S)CO: 121.1
COCC(=S)C(=O)O: 128.2

C8H15NO:

CC(=O)N[C@@H]1CC[C@H](C)C1: 0.0
C1CC[C@@H]2OCNC[C@H]2C1: 65.9
C=CCCN(C)C(=O)CC: 101.4
C1C[C@@H]2CCOCN[C@H]2C1: 110.0
CC/C=C/C(=O)CN(C)C: 167.2
CCO[C@@H]1C[C@@H]2CC[C@@H]2N1: 169.8
OC[C@@H]1CCN(C2CC2)C1: 190.6
C=C(C)C/C(=N\O)C(C)C: 237.7

C14H21N3O:

c1c2c(nn1C[C@@]13CCCC[C@H]1CCNC3)OC2: 0.0
c1c2c(nn1C[C@@]13CCCC[C@@H]1CCNC3)OC2: 8.9